Computed bonds broken and formed (isolated molecules, 298.15 K, bond dissociation enthalpies in kJ/mol, machine-learned potential, ±2 kJ/mol)

CC#CC1C(=O)NC(=O)C1Cl + ClCl -> CC#CC1(Cl)C(=O)NC(=O)C1Cl + Cl
Broken: C-H in CC#CC1C(=O)NC(=O)C1Cl 342.7, Cl-Cl in ClCl 242.0
Formed: C-Cl in CC#CC1(Cl)C(=O)NC(=O)C1Cl 248.4, H-Cl in Cl 431.1
ΔH = 584.7 - 679.5 = -94.8 kJ/mol

CC#CC1C(=O)NC(=O)C1OC(C)=O + Cl -> CC#CC1C(=O)NC(=O)C1OC(=O)CCl + [H][H]
Broken: C-H in CC#CC1C(=O)NC(=O)C1OC(C)=O 413.1, Cl-H in Cl 431.1
Formed: C-Cl in CC#CC1C(=O)NC(=O)C1OC(=O)CCl 316.8, H-H in [H][H] 435.4
ΔH = 844.2 - 752.2 = 92.0 kJ/mol

CC(=O)C1C(=O)NC(=O)C1S + Br -> CC(=O)Br + O=C1CC(S)C(=O)N1
Broken: C-C in CC(=O)C1C(=O)NC(=O)C1S 327.4, Br-H in Br 364.7
Formed: C-Br in CC(=O)Br 290.0, C-H in O=C1CC(S)C(=O)N1 399.9
ΔH = 692.1 - 689.9 = 2.2 kJ/mol

CC(=O)C1CC(=O)NC1=O + O -> O=C1CC(C(=O)O)C(=O)N1 + C
Broken: C-C in CC(=O)C1CC(=O)NC1=O 371.4, O-H in O 496.4
Formed: C-O in O=C1CC(C(=O)O)C(=O)N1 465.3, C-H in C 438.0
ΔH = 867.8 - 903.3 = -35.5 kJ/mol

CC(=O)CC1CC(=O)NC1=O + Br -> CBr + O=CCC1CC(=O)NC1=O
Broken: C-C in CC(=O)CC1CC(=O)NC1=O 361.9, Br-H in Br 364.7
Formed: C-Br in CBr 293.5, C-H in O=CCC1CC(=O)NC1=O 378.8
ΔH = 726.6 - 672.3 = 54.3 kJ/mol